Computed conformers (gas phase, atoms numbered as in the SMILES, hydrogens last, from a machine-learned potential, ±0.004 eV):

O=C(O)[C@]12OCC[C@H]1[C@@H](S)C[C@H]1CC[C@H](B(O)O)S[C@@H]1O2

conformer: shape, relative energy (eV)
- 1: O1-C2-O3-H22 -176°; O1-C2-C4-O5 158°; C8-C9-S10-H29 -60°; C14-C15-B16-O17 88°; C15-B16-O17-H38 -176°; C11 on C12 equatorial; B16 on C15 equatorial; O21 on C20 equatorial; hydrogen bond O3-H···O5 2.00 Å, 0.000
- 2: O1-C2-O3-H22 -177°; O1-C2-C4-O5 161°; C8-C9-S10-H29 -177°; C14-C15-B16-O17 -160°; C15-B16-O17-H38 4°; C11 on C12 equatorial; B16 on C15 equatorial; O21 on C20 equatorial; hydrogen bond O3-H···O5 1.98 Å, 0.024
- 3: O1-C2-O3-H22 0°; O1-C2-C4-O5 -149°; C8-C9-S10-H29 -178°; C14-C15-B16-O17 -126°; C15-B16-O17-H38 1°; C11 on C12 equatorial; B16 on C15 equatorial; O21 on C20 equatorial, 0.110
- 4: O1-C2-O3-H22 0°; O1-C2-C4-O5 -129°; C8-C9-S10-H29 73°; C14-C15-B16-O17 -167°; C15-B16-O17-H38 4°; C11 on C12 equatorial; B16 on C15 equatorial; O21 on C20 equatorial, 0.279
- 5: O1-C2-O3-H22 -1°; O1-C2-C4-O5 20°; C8-C9-S10-H29 -177°; C14-C15-B16-O17 147°; C15-B16-O17-H38 178°; C11 on C12 equatorial; B16 on C15 equatorial; O21 on C20 equatorial, 0.282

O=C(O)[C@]12OCC[C@H]1[C@@H](S)C[C@H]1CC[C@@H](B(O)O)S[C@H]1O2

- 1: O1-C2-O3-H22 -174°; O1-C2-C4-O5 159°; C8-C9-S10-H29 -171°; C14-C15-B16-O17 -33°; C15-B16-O17-H38 -177°; C11 on C12 equatorial; B16 on C15 axial; O21 on C20 axial; hydrogen bond O3-H···O5 1.95 Å, 0.000
- 2: O1-C2-O3-H22 2°; O1-C2-C4-O5 -122°; C8-C9-S10-H29 -53°; C14-C15-B16-O17 -77°; C15-B16-O17-H38 179°; C11 on C12 equatorial; B16 on C15 axial; O21 on C20 axial; hydrogen bond O18-H···O21 1.86 Å, 0.039
- 3: O1-C2-O3-H22 175°; O1-C2-C4-O5 101°; C8-C9-S10-H29 -172°; C14-C15-B16-O17 -18°; C15-B16-O17-H38 -179°; C11 on C12 equatorial; B16 on C15 axial; O21 on C20 axial; hydrogen bond O3-H···O18 2.26 Å; hydrogen bond O3-H···O21 2.20 Å, 0.156
- 4: O1-C2-O3-H22 2°; O1-C2-C4-O5 -109°; C8-C9-S10-H29 -176°; C14-C15-B16-O17 -77°; C15-B16-O17-H38 -3°; C11 on C12 equatorial; B16 on C15 axial; O21 on C20 axial; hydrogen bond O18-H···O21 1.87 Å, 0.184
- 5: O1-C2-O3-H22 177°; O1-C2-C4-O5 110°; C8-C9-S10-H29 -171°; C14-C15-B16-O17 -117°; C15-B16-O17-H38 -1°; hydrogen bond O18-H···O21 1.93 Å, 0.199

O=C(O)[C@]12OCC[C@H]1[C@@H](S)C[C@H]1CC[C@@H](B(O)O)S[C@@H]1O2

- 1: O1-C2-O3-H22 -175°; O1-C2-C4-O5 163°; C8-C9-S10-H29 -54°; C14-C15-B16-O17 -36°; C15-B16-O17-H38 -177°; C11 on C12 equatorial; B16 on C15 axial; O21 on C20 equatorial; hydrogen bond O3-H···O5 1.95 Å, 0.000
- 2: O1-C2-O3-H22 0°; O1-C2-C4-O5 -132°; C8-C9-S10-H29 73°; C14-C15-B16-O17 -137°; C15-B16-O17-H38 -174°; C11 on C12 equatorial; B16 on C15 axial; O21 on C20 equatorial, 0.348